# Calculated bond dissociation enthalpies of O=C(O)CCC(O)O (gas phase, 298.15 K, machine-learned potential, ±0.5 kcal/mol)

| bond | radicals formed | bond dissociation enthalpy (kcal/mol) |
| --- | --- | --- |
| C-O | O=[C]CCC(O)O + hydroxyl radical, [OH] | 110.5 |
| C-C | O=[C]O + [CH2]CC(O)O | 94.1 |
| C-C | [CH2]C(=O)O + [CH2]C(O)O | 88.8 |
| C-C | [CH2]CC(=O)O + O[CH]O | 92.7 |
| C-O | O=C(O)CC[CH]O + hydroxyl radical, [OH] | 98.3 |
| O-H | [O]C(=O)CCC(O)O + hydrogen atom, [H] | 110.5 |
| C-H | O=C(O)[CH]CC(O)O + hydrogen atom, [H] | 94.3 |
| C-H | O=C(O)C[CH]C(O)O + hydrogen atom, [H] | 99.3 |
| C-H | O=C(O)CC[C](O)O + hydrogen atom, [H] | 93.9 |
| O-H | [O]C(O)CCC(=O)O + hydrogen atom, [H] | 106.3 |